## Bond dissociation enthalpies (calculated, isolated molecules, 298.15 K, machine-learned potential, ±0.5 kcal/mol)

### COc1cc(C)n[nH]1

bond: radicals formed, bond dissociation enthalpy (kcal/mol)
- C-O: [CH3] (methyl radical) + Cc1cc([O])[nH]n1, 54.3
- C-O: C[O] (methoxy radical) + Cc1c[c][nH]n1, 107.0
- C-C: COc1c[c]n[nH]1 + [CH3] (methyl radical), 108.8
- C-H: [CH2]Oc1cc(C)n[nH]1 + [H] (hydrogen atom), 98.9
- C-H: COc1[c]c(C)n[nH]1 + [H] (hydrogen atom), 120.5
- C-H: [CH2]c1cc(OC)[nH]n1 + [H] (hydrogen atom), 91.6
- N-H: COC1=CC(C)=N[N]1 + [H] (hydrogen atom), 94.0

### CCc1cccc(C(=O)NCS)c1

- C-C: [CH3] (methyl radical) + [CH2]c1cccc(C(=O)NCS)c1, 78.0
- C-C: [CH2]C (ethyl radical) + O=C(NCS)c1c[c]ccc1, 102.7
- C-C: CCc1c[c]ccc1 + O=[C]NCS, 102.7
- C-N: CCc1cccc([C]=O)c1 + [NH]CS, 96.3
- C-N: CCc1cccc(C([NH])=O)c1 + [CH2]S, 89.2
- C-S: [CH2]NC(=O)c1cccc(CC)c1 + [SH] (sulfanyl radical), 68.9
- C-H: [CH2]Cc1cccc(C(=O)NCS)c1 + [H] (hydrogen atom), 101.8
- C-H: C[CH]c1cccc(C(=O)NCS)c1 + [H] (hydrogen atom), 87.5
- C-H: CCc1[c]ccc(C(=O)NCS)c1 + [H] (hydrogen atom), 112.8
- C-H: CCc1c[c]cc(C(=O)NCS)c1 + [H] (hydrogen atom), 112.8
- C-H: CCc1cc[c]c(C(=O)NCS)c1 + [H] (hydrogen atom), 111.3
- N-H: CCc1cccc(C(=O)[N]CS)c1 + [H] (hydrogen atom), 106.0
- C-H: CCc1cccc(C(=O)N[CH]S)c1 + [H] (hydrogen atom), 91.9
- S-H: CCc1cccc(C(=O)NC[S])c1 + [H] (hydrogen atom), 88.5
- C-H: CCc1[c]c(C(=O)NCS)ccc1 + [H] (hydrogen atom), 110.9

### CC(C)C(O)C=CC(=O)P(C)C

- C-C: [CH3] (methyl radical) + C[CH]C(O)C=CC(=O)P(C)C, 89.6
- C-C: C[CH]C (isopropyl radical) + CP(C)C(=O)C=C[CH]O, 66.3
- C-O: CC(C)[CH]C=CC(=O)P(C)C + [OH] (hydroxyl radical), 78.3
- C-C: CC(C)[CH]O + [CH]=CC(=O)P(C)C, 98.1
- C-C: [CH]=CC(O)C(C)C + CP(C)[C]=O, 89.8
- C-P: CC(C)C(O)C=C[C]=O + C[P]C, 64.4
- C-P: C[P]C(=O)C=CC(O)C(C)C + [CH3] (methyl radical), 72.7
- C-H: [CH2]C(C)C(O)C=CC(=O)P(C)C + [H] (hydrogen atom), 101.8
- C-H: C[C](C)C(O)C=CC(=O)P(C)C + [H] (hydrogen atom), 98.4
- C-H: CC(C)[C](O)C=CC(=O)P(C)C + [H] (hydrogen atom), 65.8
- O-H: CC(C)C([O])C=CC(=O)P(C)C + [H] (hydrogen atom), 106.8
- C-H: CC(C)C(O)[C]=CC(=O)P(C)C + [H] (hydrogen atom), 106.3
- C-H: CC(C)C(O)C=[C]C(=O)P(C)C + [H] (hydrogen atom), 107.1
- C-H: [CH2]P(C)C(=O)C=CC(O)C(C)C + [H] (hydrogen atom), 97.4

### CS(=O)(=O)c1ccc(Br)o1

- C-S: [CH3] (methyl radical) + O=[S](=O)c1ccc(Br)o1, 73.6
- C-S: C[S](=O)=O + Brc1cc[c]o1, 86.4
- C-Br: CS(=O)(=O)c1cc[c]o1 + [Br] (bromine atom), 85.7
- C-H: [CH2]S(=O)(=O)c1ccc(Br)o1 + [H] (hydrogen atom), 104.1
- C-H: CS(=O)(=O)c1[c]cc(Br)o1 + [H] (hydrogen atom), 121.7
- C-H: CS(=O)(=O)c1c[c]c(Br)o1 + [H] (hydrogen atom), 121.5

### CC(C)CC(=O)NCCl

- C-C: [CH3] (methyl radical) + C[CH]CC(=O)NCCl, 89.3
- C-C: C[CH]C (isopropyl radical) + [CH2]C(=O)NCCl, 86.9
- C-C: [CH2]C(C)C + O=[C]NCCl, 90.0
- C-N: CC(C)C[C]=O + [NH]CCl, 96.4
- C-N: CC(C)CC([NH])=O + [CH2]Cl, 95.2
- C-Cl: [CH2]NC(=O)CC(C)C + [Cl] (chlorine atom), 78.5
- C-H: [CH2]C(C)CC(=O)NCCl + [H] (hydrogen atom), 101.8
- C-H: C[C](C)CC(=O)NCCl + [H] (hydrogen atom), 96.8
- C-H: CC(C)[CH]C(=O)NCCl + [H] (hydrogen atom), 96.3
- N-H: CC(C)CC(=O)[N]CCl + [H] (hydrogen atom), 110.7
- C-H: CC(C)CC(=O)N[CH]Cl + [H] (hydrogen atom), 95.1